Calculated bond dissociation enthalpies (isolated molecules, 298.15 K, machine-learned potential, ±1.8 kJ/mol)

**Clc1nc(Br)co1**

bond: radicals formed; bond dissociation enthalpy (kJ/mol)
C-Br: Clc1n[c]co1 + [Br] (bromine atom); 356.1
C-Cl: [Cl] (chlorine atom) + Brc1co[c]n1; 416.8
C-H: Clc1nc(Br)[c]o1 + [H] (hydrogen atom); 516.6

**FC(F)(F)c1cocn1**

C-C: F[C](F)F + [c]1cocn1; 481.2
C-H: FC(F)(F)c1co[c]n1 + [H] (hydrogen atom); 502.8
C-H: FC(F)(F)c1[c]ocn1 + [H] (hydrogen atom); 514.5
C-F: [F] (fluorine atom) + F[C](F)c1cocn1; 529.7

**Fc1coc(Br)n1**

C-Br: Fc1co[c]n1 + [Br] (bromine atom); 352.4
C-H: Fc1[c]oc(Br)n1 + [H] (hydrogen atom); 518.6
C-F: [F] (fluorine atom) + Brc1n[c]co1; 540.0

**Fc1coc(C2CC2)n1**

C-H: Fc1coc([C]2CC2)n1 + [H] (hydrogen atom); 417.0
C-H: Fc1coc(C2[CH]C2)n1 + [H] (hydrogen atom); 456.7
C-H: Fc1[c]oc(C2CC2)n1 + [H] (hydrogen atom); 517.2
C-C: Fc1co[c]n1 + [CH]1CC1; 519.4
C-F: [F] (fluorine atom) + [c]1coc(C2CC2)n1; 541.8

**Fc1coc(Cl)n1**

C-Cl: Fc1co[c]n1 + [Cl] (chlorine atom); 417.1
C-H: Fc1[c]oc(Cl)n1 + [H] (hydrogen atom); 518.9
C-F: [F] (fluorine atom) + Clc1n[c]co1; 540.4

**Fc1coc(S)n1**

S-H: Fc1coc([S])n1 + [H] (hydrogen atom); 330.4
C-S: Fc1co[c]n1 + [SH] (sulfanyl radical); 394.5
C-H: Fc1[c]oc(S)n1 + [H] (hydrogen atom); 519.2
C-F: [F] (fluorine atom) + Sc1n[c]co1; 540.4

**Fc1cocn1**

C-H: Fc1co[c]n1 + [H] (hydrogen atom); 500.8
C-H: Fc1[c]ocn1 + [H] (hydrogen atom); 517.4
C-F: [F] (fluorine atom) + [c]1cocn1; 540.7

**Fc1nc(C2CC2)co1**

C-H: Fc1nc([C]2CC2)co1 + [H] (hydrogen atom); 409.1
C-H: Fc1nc(C2[CH]C2)co1 + [H] (hydrogen atom); 452.1
C-C: Fc1n[c]co1 + [CH]1CC1; 499.9
C-H: Fc1nc(C2CC2)[c]o1 + [H] (hydrogen atom); 500.7
C-F: [F] (fluorine atom) + [c]1nc(C2CC2)co1; 537.4